Conformers (calculated, isolated molecules, atoms numbered as in the SMILES, hydrogens last, from a machine-learned potential, ±0.1 kcal/mol)

**CC(C)[C@@H]1CC[C@@H]1CC(=O)O**

conformer: shape | energy above the lowest (kcal/mol)
1: C1-C2-C4-C5 -61°; C6-C7-C8-C9 75°; C7-C8-C9-O10 5°; C8-C9-O11-H27 -179° | 0.00
2: C1-C2-C4-C5 177°; C6-C7-C8-C9 71°; C7-C8-C9-O10 -101°; C8-C9-O11-H27 -177° | 0.23
3: C1-C2-C4-C5 -174°; C6-C7-C8-C9 179°; C7-C8-C9-O10 -32°; C8-C9-O11-H27 177° | 0.60
4: C1-C2-C4-C5 175°; C6-C7-C8-C9 174°; C7-C8-C9-O10 -13°; C8-C9-O11-H27 178° | 1.77
5: C1-C2-C4-C5 -62°; C6-C7-C8-C9 64°; C7-C8-C9-O10 12°; C8-C9-O11-H27 -179° | 2.05

**CC(C)[C@@H]1CC[C@H]1CC(=O)O**

1: C1-C2-C4-C5 170°; C6-C7-C8-C9 -69°; C7-C8-C9-O10 -5°; C8-C9-O11-H27 180° | 0.00
2: C1-C2-C4-C5 -67°; C6-C7-C8-C9 -64°; C7-C8-C9-O10 111°; C8-C9-O11-H27 178° | 0.48
3: C1-C2-C4-C5 170°; C6-C7-C8-C9 61°; C7-C8-C9-O10 -78°; C8-C9-O11-H27 -178° | 0.85
4: C1-C2-C4-C5 -64°; C6-C7-C8-C9 180°; C7-C8-C9-O10 12°; C8-C9-O11-H27 -179° | 0.89
5: C1-C2-C4-C5 170°; C6-C7-C8-C9 54°; C7-C8-C9-O10 80°; C8-C9-O11-H27 179° | 0.93

**CC(C)[C@@H]1CC[C@@H]1CCO**

1: C1-C2-C4-C5 177°; C6-C7-C8-C9 78°; C7-C8-C9-O10 66°; C8-C9-O10-H28 -176° | 0.00
2: C1-C2-C4-C5 177°; C6-C7-C8-C9 78°; C7-C8-C9-O10 64°; C8-C9-O10-H28 64° | 0.16
3: C1-C2-C4-C5 177°; C6-C7-C8-C9 84°; C7-C8-C9-O10 -66°; C8-C9-O10-H28 -178° | 0.87
4: C1-C2-C4-C5 177°; C6-C7-C8-C9 61°; C7-C8-C9-O10 63°; C8-C9-O10-H28 -179° | 1.76
5: C1-C2-C4-C5 176°; C6-C7-C8-C9 62°; C7-C8-C9-O10 -177°; C8-C9-O10-H28 -59° | 2.05

**CC(C)[C@@H]1CC[C@H]1CCO**

1: C1-C2-C4-C5 169°; C6-C7-C8-C9 -68°; C7-C8-C9-O10 -64°; C8-C9-O10-H28 177° | 0.00
2: C1-C2-C4-C5 170°; C6-C7-C8-C9 -69°; C7-C8-C9-O10 -62°; C8-C9-O10-H28 -65° | 0.20
3: C1-C2-C4-C5 -68°; C6-C7-C8-C9 -66°; C7-C8-C9-O10 -65°; C8-C9-O10-H28 67° | 1.61
4: C1-C2-C4-C5 57°; C6-C7-C8-C9 -69°; C7-C8-C9-O10 -179°; C8-C9-O10-H28 -179° | 1.75
5: C1-C2-C4-C5 -67°; C6-C7-C8-C9 -69°; C7-C8-C9-O10 178°; C8-C9-O10-H28 60° | 1.77